## Computed enthalpies of homolysis (gas phase, 298.15 K, some bonds left out, from a machine-learned potential, ±3 kJ/mol)

### O=C(COc1ocnc1[N+](=O)[O-])Nc1ccccc1

bond	radicals formed	enthalpy of homolysis (kJ/mol)
C-O	[CH2]C(=O)Nc1ccccc1 + [O]c1ocnc1[N+](=O)[O-]	221.2
C-N	O=[C]COc1ocnc1[N+](=O)[O-] + [NH]c1ccccc1	369.2
C-C	O=[C]Nc1ccccc1 + [CH2]Oc1ocnc1[N+](=O)[O-]	375.5
C-H	O=C([CH]Oc1ocnc1[N+](=O)[O-])Nc1ccccc1 + [H]	400.3
N-H	O=C(COc1ocnc1[N+](=O)[O-])[N]c1ccccc1 + [H]	418.5
C-O	[O]CC(=O)Nc1ccccc1 + O=[N+]([O-])c1[c]ocn1	468.7
C-H	O=C(COc1ocnc1[N+](=O)[O-])Nc1c[c]ccc1 + [H]	472.5
C-H	O=C(COc1ocnc1[N+](=O)[O-])Nc1cc[c]cc1 + [H]	474.4
C-H	O=C(COc1ocnc1[N+](=O)[O-])Nc1[c]cccc1 + [H]	477.8
C-N	[NH]C(=O)COc1ocnc1[N+](=O)[O-] + [c]1ccccc1	478.4
C-H	O=C(COc1o[c]nc1[N+](=O)[O-])Nc1ccccc1 + [H]	502.4

### O=C(Cc1[nH]ncc1Cl)C1CCCC2CCCCCCC21

bond	radicals formed	enthalpy of homolysis (kJ/mol)
C-C	O=[C]C1CCCC2CCCCCCC12 + [CH2]c1[nH]ncc1Cl	305.7
C-H	O=C([CH]c1[nH]ncc1Cl)C1CCCC2CCCCCCC21 + [H]	331.8
C-C	O=[C]Cc1[nH]ncc1Cl + [CH]1CCCC2CCCCCCC12	361.3
C-H	O=C(Cc1[nH]ncc1Cl)[C]1CCCC2CCCCCCC12 + [H]	379.2
C-H	O=C(Cc1[nH]ncc1Cl)C1CCCC2CCCCC[CH]C21 + [H]	389.4
C-H	O=C(Cc1[nH]ncc1Cl)C1CCCC2CCCCCC[C]21 + [H]	389.7
C-H	O=C(Cc1[nH]ncc1Cl)C1CCC[C]2CCCCCCC21 + [H]	390.2
C-H	O=C(Cc1[nH]ncc1Cl)C1CCCC2C[CH]CCCCC21 + [H]	390.9
C-H	O=C(Cc1[nH]ncc1Cl)C1CCCC2CCCC[CH]CC21 + [H]	393.5
C-H	O=C(Cc1[nH]ncc1Cl)C1CCCC2[CH]CCCCCC21 + [H]	395.0
C-H	O=C(Cc1[nH]ncc1Cl)C1CCCC2CC[CH]CCCC21 + [H]	401.7
C-H	O=C(Cc1[nH]ncc1Cl)C1CCCC2CCC[CH]CCC21 + [H]	404.6
C-H	O=C(Cc1[nH]ncc1Cl)C1CC[CH]C2CCCCCCC21 + [H]	414.6
C-H	O=C(Cc1[nH]ncc1Cl)C1C[CH]CC2CCCCCCC21 + [H]	415.1
C-H	O=C(Cc1[nH]ncc1Cl)C1[CH]CCC2CCCCCCC21 + [H]	417.1
C-Cl	O=C(Cc1[c]cn[nH]1)C1CCCC2CCCCCCC21 + [Cl]	428.1
N-H	O=C(CC1=C(Cl)C=N[N]1)C1CCCC2CCCCCCC21 + [H]	446.0
C-C	[CH2]C(=O)C1CCCC2CCCCCCC21 + Clc1[c][nH]nc1	461.0
C-H	O=C(Cc1[nH]n[c]c1Cl)C1CCCC2CCCCCCC21 + [H]	495.7

### O=C(Cc1cc(C=Cc2cnoc2)cnc1NO)C1CCCCO1

bond	radicals formed	enthalpy of homolysis (kJ/mol)
N-O	[NH]c1ncc(C=Cc2cnoc2)cc1CC(=O)C1CCCCO1 + [OH]	232.4
C-C	O=[C]C1CCCCO1 + [CH2]c1cc(C=Cc2cnoc2)cnc1NO	315.1
N-H	O=C(Cc1cc(C=Cc2cnoc2)cnc1[N]O)C1CCCCO1 + [H]	319.0
O-H	[O]Nc1ncc(C=Cc2cnoc2)cc1CC(=O)C1CCCCO1 + [H]	327.1
C-C	O=[C]Cc1cc(C=Cc2cnoc2)cnc1NO + [CH]1CCCCO1	348.1
C-N	O=C(Cc1[c]ncc(C=Cc2cnoc2)c1)C1CCCCO1 + [NH]O	367.1
C-H	O=C(Cc1cc(C=Cc2cnoc2)cnc1NO)C1C[CH]CCO1 + [H]	415.5
C-H	O=C(Cc1cc(C=Cc2cnoc2)cnc1NO)C1CCC[CH]O1 + [H]	418.2
C-C	[CH2]C(=O)C1CCCCO1 + ONc1[c]cc(C=Cc2cnoc2)cn1	419.7
C-H	O=C(Cc1cc(C=Cc2cnoc2)cnc1NO)C1[CH]CCCO1 + [H]	420.2
C-H	O=C(Cc1cc(C=Cc2cnoc2)cnc1NO)C1CC[CH]CO1 + [H]	420.5
C-H	O=C(Cc1cc([C]=Cc2cnoc2)cnc1NO)C1CCCCO1 + [H]	439.6
C-H	O=C(Cc1cc(C=[C]c2cnoc2)cnc1NO)C1CCCCO1 + [H]	444.7
C-H	O=C(Cc1cc(C=Cc2cnoc2)[c]nc1NO)C1CCCCO1 + [H]	455.6
C-H	O=C(Cc1[c]c(C=Cc2cnoc2)cnc1NO)C1CCCCO1 + [H]	469.5
C-H	O=C(Cc1cc(C=Cc2[c]noc2)cnc1NO)C1CCCCO1 + [H]	487.7
C-H	O=C(Cc1cc(C=Cc2[c]onc2)cnc1NO)C1CCCCO1 + [H]	497.4
C-C	O=C(Cc1c[c]cnc1NO)C1CCCCO1 + [CH]=Cc1cnoc1	502.7
C-C	[CH]=Cc1cnc(NO)c(CC(=O)C2CCCCO2)c1 + [c]1cnoc1	526.1

### O=C(Cc1cccc2c(Br)nnc(C=NO)c12)c1nnon1

bond	radicals formed	enthalpy of homolysis (kJ/mol)
N-O	[N]=Cc1nnc(Br)c2cccc(CC(=O)c3nnon3)c12 + [OH]	261.9
C-Br	O=C(Cc1cccc2[c]nnc(C=NO)c12)c1nnon1 + [Br]	321.3
C-C	O=[C]c1nnon1 + [CH2]c1cccc2c(Br)nnc(C=NO)c12	322.1
O-H	[O]N=Cc1nnc(Br)c2cccc(CC(=O)c3nnon3)c12 + [H]	355.4
C-H	O=C([CH]c1cccc2c(Br)nnc(C=NO)c12)c1nnon1 + [H]	363.6
C-C	[CH2]C(=O)c1nnon1 + ON=Cc1nnc(Br)c2ccc[c]c12	380.2
C-H	O=C(Cc1cccc2c(Br)nnc([C]=NO)c12)c1nnon1 + [H]	422.6
C-C	O=C(Cc1cccc2c(Br)nn[c]c12)c1nnon1 + [CH]=NO	424.7
C-C	O=[C]Cc1cccc2c(Br)nnc(C=NO)c12 + [c]1nnon1	437.2
C-H	O=C(Cc1[c]ccc2c(Br)nnc(C=NO)c12)c1nnon1 + [H]	470.7
C-H	O=C(Cc1c[c]cc2c(Br)nnc(C=NO)c12)c1nnon1 + [H]	474.8
C-H	O=C(Cc1cc[c]c2c(Br)nnc(C=NO)c12)c1nnon1 + [H]	477.0

### O=C(Cc1ccccc1)C1CC2OCNC2NCO1

bond	radicals formed	enthalpy of homolysis (kJ/mol)
C-C	O=[C]C1CC2OCNC2NCO1 + [CH2]c1ccccc1	312.1
C-C	O=[C]Cc1ccccc1 + [CH]1CC2OCNC2NCO1	346.7
C-H	O=C(Cc1ccccc1)[C]1CC2OCNC2NCO1 + [H]	347.3
C-H	O=C([CH]c1ccccc1)C1CC2OCNC2NCO1 + [H]	369.4
C-H	O=C(Cc1ccccc1)C1CC2OCN[C]2NCO1 + [H]	386.2
C-H	O=C(Cc1ccccc1)C1CC2O[CH]NC2NCO1 + [H]	388.4
C-H	O=C(Cc1ccccc1)C1C[C]2OCNC2NCO1 + [H]	389.7
N-H	O=C(Cc1ccccc1)C1CC2OC[N]C2NCO1 + [H]	398.8
N-H	O=C(Cc1ccccc1)C1CC2OCNC2[N]CO1 + [H]	402.6
C-C	[CH2]C(=O)C1CC2OCNC2NCO1 + [c]1ccccc1	406.9
C-H	O=C(Cc1ccccc1)C1CC2OCNC2N[CH]O1 + [H]	415.7
C-H	O=C(Cc1ccccc1)C1[CH]C2OCNC2NCO1 + [H]	417.9
C-H	O=C(Cc1c[c]ccc1)C1CC2OCNC2NCO1 + [H]	470.8
C-H	O=C(Cc1cc[c]cc1)C1CC2OCNC2NCO1 + [H]	472.5
C-H	O=C(Cc1[c]cccc1)C1CC2OCNC2NCO1 + [H]	473.0

### O=C(Cc1ccccc1)C1CCCCNC1

bond	radicals formed	enthalpy of homolysis (kJ/mol)
C-C	O=[C]C1CCCCNC1 + [CH2]c1ccccc1	295.5
C-C	O=[C]Cc1ccccc1 + [CH]1CCCCNC1	337.7
C-H	O=C([CH]c1ccccc1)C1CCCCNC1 + [H]	346.8
C-H	O=C(Cc1ccccc1)[C]1CCCCNC1 + [H]	372.9
C-H	O=C(Cc1ccccc1)C1[CH]NCCCC1 + [H]	373.0
C-H	O=C(Cc1ccccc1)C1CCC[CH]NC1 + [H]	373.9
N-H	O=C(Cc1ccccc1)C1CCCC[N]C1 + [H]	392.9
C-H	O=C(Cc1ccccc1)C1CC[CH]CNC1 + [H]	400.7
C-C	[CH2]C(=O)C1CCCCNC1 + [c]1ccccc1	402.1
C-H	O=C(Cc1ccccc1)C1C[CH]CCNC1 + [H]	402.4
C-H	O=C(Cc1ccccc1)C1[CH]CCCNC1 + [H]	403.9
C-H	O=C(Cc1c[c]ccc1)C1CCCCNC1 + [H]	466.1
C-H	O=C(Cc1[c]cccc1)C1CCCCNC1 + [H]	471.3
C-H	O=C(Cc1cc[c]cc1)C1CCCCNC1 + [H]	472.4

### O=C(Cc1ccccc1)c1ccc2[nH]ccc2n1

bond	radicals formed	enthalpy of homolysis (kJ/mol)
C-C	O=[C]c1ccc2[nH]ccc2n1 + [CH2]c1ccccc1	315.1
C-H	O=C([CH]c1ccccc1)c1ccc2[nH]ccc2n1 + [H]	349.0
N-H	O=C(Cc1ccccc1)c1ccc2c(n1)C=C[N]2 + [H]	400.6
C-C	O=[C]Cc1ccccc1 + [c]1ccc2[nH]ccc2n1	402.9
C-C	[CH2]C(=O)c1ccc2[nH]ccc2n1 + [c]1ccccc1	403.7
C-H	O=C(Cc1c[c]ccc1)c1ccc2[nH]ccc2n1 + [H]	470.0
C-H	O=C(Cc1ccccc1)c1c[c]c2[nH]ccc2n1 + [H]	470.2
C-H	O=C(Cc1cc[c]cc1)c1ccc2[nH]ccc2n1 + [H]	471.5
C-H	O=C(Cc1[c]cccc1)c1ccc2[nH]ccc2n1 + [H]	473.3
C-H	O=C(Cc1ccccc1)c1[c]cc2[nH]ccc2n1 + [H]	482.2
C-H	O=C(Cc1ccccc1)c1ccc2[nH][c]cc2n1 + [H]	498.8
C-H	O=C(Cc1ccccc1)c1ccc2[nH]c[c]c2n1 + [H]	505.4